Computed geometry (gas phase, Å, at the energy minimum)

23
C8H13NSi
H 2.735 2.732 0.226
Si -1.724 -1.952 -2.305
H -1.946 -0.140 0.045
C 1.937 2.147 0.662
H -0.926 0.066 2.195
H -1.349 0.807 -1.320
C 0.984 1.558 -0.160
C -0.058 0.802 0.381
H -3.016 -2.124 -1.613
C 0.831 1.237 2.592
C 1.864 1.987 2.042
H 2.603 2.446 2.683
C -0.473 -1.155 -1.149
H -1.224 -3.273 -2.743
H -1.919 -1.096 -3.495
H 0.409 -0.858 -1.736
H 0.285 -2.940 -0.463
N -0.153 -2.111 -0.083
C -0.123 0.650 1.765
H 0.506 -1.701 0.570
H 1.045 1.688 -1.233
C -1.052 0.121 -0.523
H 0.765 1.110 3.663

Structure: N[C@@H]([SiH3])Cc1ccccc1